Computed positions (Å), relaxed molecules. Atoms in no particular order

atom	x (Å)	y (Å)	z (Å)
C1	-0.930	-0.949	0.149
H2	-1.337	2.920	-1.657
H3	0.631	-2.193	0.759
C4	-2.088	-0.592	-0.345
H5	2.497	0.504	3.148
C6	1.724	-0.173	2.786
C7	0.270	-1.177	0.622
O8	-2.934	1.635	-3.071
H9	-0.885	1.574	-0.660
P10	1.325	0.247	1.043
H11	-2.923	-0.453	0.333
H12	-3.263	-0.670	-2.147
H13	-1.524	-0.772	-2.398
H14	3.692	0.374	0.542
H15	3.158	-1.318	0.553
C16	2.890	-0.304	0.253
H17	2.078	-1.199	2.883
C18	-2.303	-0.294	-1.802
C19	-2.271	1.191	-2.154
H20	0.837	-0.040	3.403
H21	2.785	-0.267	-0.829
N22	-1.430	1.952	-1.414

Bonds of each atom but hydrogen, with their lengths:
C1: C4 1.309, C7 1.310
C4: C1 1.309, H11 1.085, C18 1.503
C6: H5 1.089, P10 1.837, H17 1.090, H20 1.089
C7: C1 1.310, H3 1.087, P10 1.822
O8: C19 1.216
P10: C6 1.837, C7 1.822, C16 1.838
C16: P10 1.838, H14 1.089, H15 1.091, H21 1.088
C18: C4 1.503, H12 1.087, H13 1.091, C19 1.526
C19: O8 1.216, C18 1.526, N22 1.354
N22: H2 1.002, H9 1.004, C19 1.354

Double bonds: C1=C4, C1=C7, O8=C19

SMILES: CP(C)C=C=CCC(N)=O

Atoms in the order of the SMILES: C6, P10, C16, C7, C1, C4, C18, C19, N22, O8

---

atom	x (Å)	y (Å)	z (Å)
H1	3.333	-0.346	1.761
H2	2.922	-1.695	0.688
C3	-2.318	0.774	-1.970
H4	1.504	-0.223	-1.239
H5	0.505	-1.473	-0.508
N6	-3.376	0.811	-1.025
H7	-3.734	-0.111	-0.828
H8	1.231	-0.468	2.886
N9	-0.669	1.531	-0.015
H10	-0.272	-0.387	1.963
H11	-1.952	1.781	-2.142
H12	-2.656	0.322	-2.897
C13	-0.398	0.454	-0.628
N14	1.476	-0.138	0.839
H15	-3.061	1.244	-0.169
H16	0.742	-1.842	1.873
H17	3.394	-0.121	0.011
H18	0.085	1.707	0.645
C19	0.814	-0.422	-0.417
O20	-1.178	-0.049	-1.597
C21	0.755	-0.745	1.948
C22	2.851	-0.605	0.821

Bonds of each atom but hydrogen, with their lengths:
C3: N6 1.419, H11 1.085, H12 1.085, O20 1.455
N6: C3 1.419, H7 1.008, H15 1.010
N9: C13 1.269, H18 1.017
C13: N9 1.269, C19 1.510, O20 1.342
N14: C19 1.448, C21 1.455, C22 1.452
C19: H4 1.092, H5 1.099, C13 1.510, N14 1.448
O20: C3 1.455, C13 1.342
C21: H8 1.088, H10 1.088, N14 1.455, H16 1.100
C22: H1 1.088, H2 1.100, N14 1.452, H17 1.089

Double bond: N9=C13

SMILES: CN(C)CC(=N)OCN

Atoms in the order of the SMILES: C21, N14, C22, C19, C13, N9, O20, C3, N6